**Conformers (computed, gas phase, atoms numbered as in the SMILES, hydrogens last, machine-learned potential, ±0.4 kJ/mol)**

**C=CCCC(=O)NCOC(C)=O**

conformer: shape | relative energy (kJ/mol)
1: C1-C2-C3-C4 -116°; C2-C3-C4-C5 -66°; C3-C4-C5-O6 -28°; C4-C5-N7-C8 172°; C5-N7-C8-O9 -90° | 0.0
2: C1-C2-C3-C4 0°; C2-C3-C4-C5 -72°; C3-C4-C5-O6 -35°; C4-C5-N7-C8 173°; C5-N7-C8-O9 -90° | 2.2
3: C1-C2-C3-C4 0°; C2-C3-C4-C5 -179°; C3-C4-C5-O6 2°; C4-C5-N7-C8 -174°; C5-N7-C8-O9 90° | 2.3
4: C1-C2-C3-C4 0°; C2-C3-C4-C5 -175°; C3-C4-C5-O6 32°; C4-C5-N7-C8 179°; C5-N7-C8-O9 -92° | 2.4
5: C1-C2-C3-C4 3°; C2-C3-C4-C5 64°; C3-C4-C5-O6 -127°; C4-C5-N7-C8 175°; C5-N7-C8-O9 -88° | 5.5

**C=CCCC(=O)NCOC(F)(F)F**

1: C1-C2-C3-C4 -2°; C2-C3-C4-C5 179°; C3-C4-C5-O6 -84°; C4-C5-N7-C8 -168°; C5-N7-C8-O9 85° | 0.0
2: C1-C2-C3-C4 -118°; C2-C3-C4-C5 -175°; C3-C4-C5-O6 14°; C4-C5-N7-C8 -170°; C5-N7-C8-O9 87° | 1.4
3: C1-C2-C3-C4 -115°; C2-C3-C4-C5 -69°; C3-C4-C5-O6 -6°; C4-C5-N7-C8 15°; C5-N7-C8-O9 75° | 5.9
4: C1-C2-C3-C4 -116°; C2-C3-C4-C5 -70°; C3-C4-C5-O6 -5°; C4-C5-N7-C8 -13°; C5-N7-C8-O9 -78° | 6.5
5: C1-C2-C3-C4 -109°; C2-C3-C4-C5 75°; C3-C4-C5-O6 19°; C4-C5-N7-C8 12°; C5-N7-C8-O9 77° | 8.9

**C=CCCC(=O)NCOc1ccccc1**

1: C1-C2-C3-C4 119°; C2-C3-C4-C5 -79°; C3-C4-C5-O6 -98°; C4-C5-N7-C8 -171°; C5-N7-C8-O9 117° | 0.0
2: C1-C2-C3-C4 2°; C2-C3-C4-C5 -72°; C3-C4-C5-O6 -34°; C4-C5-N7-C8 -180°; C5-N7-C8-O9 121° | 2.7
3: C1-C2-C3-C4 -112°; C2-C3-C4-C5 72°; C3-C4-C5-O6 85°; C4-C5-N7-C8 169°; C5-N7-C8-O9 -82° | 7.6
4: C1-C2-C3-C4 -118°; C2-C3-C4-C5 -66°; C3-C4-C5-O6 -34°; C4-C5-N7-C8 170°; C5-N7-C8-O9 -92° | 11.2

**C=CCCC(=O)NCS**

1: C1-C2-C3-C4 -119°; C2-C3-C4-C5 -64°; C3-C4-C5-O6 -60°; C4-C5-N7-C8 -172°; C5-N7-C8-S9 73° | 0.0
2: C1-C2-C3-C4 -113°; C2-C3-C4-C5 -63°; C3-C4-C5-O6 -68°; C4-C5-N7-C8 -170°; C5-N7-C8-S9 72° | 0.0
3: C1-C2-C3-C4 2°; C2-C3-C4-C5 -70°; C3-C4-C5-O6 -35°; C4-C5-N7-C8 -173°; C5-N7-C8-S9 76° | 1.9
4: C1-C2-C3-C4 -120°; C2-C3-C4-C5 -176°; C3-C4-C5-O6 24°; C4-C5-N7-C8 -170°; C5-N7-C8-S9 73° | 2.6
5: C1-C2-C3-C4 0°; C2-C3-C4-C5 -177°; C3-C4-C5-O6 20°; C4-C5-N7-C8 -170°; C5-N7-C8-S9 73° | 3.4

**C=CCCC(=O)NC[N+](=O)[O-]**

1: C1-C2-C3-C4 -117°; C2-C3-C4-C5 -65°; C3-C4-C5-O6 -55°; C4-C5-N7-C8 -173°; C5-N7-C8-N9 79° | 0.0
2: C1-C2-C3-C4 115°; C2-C3-C4-C5 67°; C3-C4-C5-O6 19°; C4-C5-N7-C8 -166°; C5-N7-C8-N9 77° | 0.6
3: C1-C2-C3-C4 118°; C2-C3-C4-C5 177°; C3-C4-C5-O6 2°; C4-C5-N7-C8 -168°; C5-N7-C8-N9 76° | 2.5
4: C1-C2-C3-C4 0°; C2-C3-C4-C5 180°; C3-C4-C5-O6 -5°; C4-C5-N7-C8 168°; C5-N7-C8-N9 -77° | 2.8

**C=CCCC(=O)NC[Si](C)(C)C**

1: C1-C2-C3-C4 -115°; C2-C3-C4-C5 -64°; C3-C4-C5-O6 -46°; C4-C5-N7-C8 179°; C5-N7-C8-Si9 95° | 0.0
2: C1-C2-C3-C4 117°; C2-C3-C4-C5 63°; C3-C4-C5-O6 48°; C4-C5-N7-C8 -179°; C5-N7-C8-Si9 93° | 0.5
3: C1-C2-C3-C4 -119°; C2-C3-C4-C5 -175°; C3-C4-C5-O6 49°; C4-C5-N7-C8 179°; C5-N7-C8-Si9 -95° | 1.6
4: C1-C2-C3-C4 131°; C2-C3-C4-C5 -71°; C3-C4-C5-O6 -169°; C4-C5-N7-C8 174°; C5-N7-C8-Si9 -95° | 1.7
5: C1-C2-C3-C4 128°; C2-C3-C4-C5 -76°; C3-C4-C5-O6 -148°; C4-C5-N7-C8 -180°; C5-N7-C8-Si9 94° | 2.0